Relaxed molecules: computed positions (bohr); atoms in no particular order

{"atoms": ["H", "H", "H", "N", "C", "H", "H", "C", "H", "H", "H", "H", "H", "C", "H", "H", "H", "C", "C", "H", "C", "H", "C", "C", "C", "H", "C", "H"],
 "positions": [[2.782, 2.171, -0.155], [-1.511, -4.639, -2.062], [2.692, -2.441, -3.009], [-4.883, 0.138, 2.602], [-0.965, -0.613, -2.644], [0.456, -1.769, 0.98], [5.022, 0.169, 3.845], [0.998, 2.243, 0.874], [-4.351, -2.881, -2.084], [-2.772, 1.122, -5.852], [-2.738, -3.482, -4.941], [2.519, 4.258, 4.036], [-1.309, 3.316, -3.825], [1.593, -0.963, -3.935], [0.547, -1.232, 7.232], [-0.223, 2.532, 4.763], [3.638, -2.847, 7.003], [-2.971, -0.007, 1.552], [-2.396, 1.567, -3.876], [2.705, 0.769, -3.937], [1.548, 2.466, 3.706], [-4.203, 1.896, -2.943], [2.406, -1.339, 6.388], [3.149, 0.339, 4.662], [-0.539, -0.124, 0.216], [1.307, -1.519, -5.896], [-2.487, -3.05, -2.943], [-0.013, 3.921, 0.24]]}

Bonds of each atom but hydrogen, with their lengths:
N4: C18 2.186
C5: C14 2.887, C19 2.884, C25 2.933, C27 2.889
C8: H1 2.061, C21 2.894, C25 2.898, H28 2.059
C14: H3 2.061, C5 2.887, H20 2.058, H26 2.058
C18: N4 2.186, C25 2.777
C19: C5 2.884, H10 2.060, H13 2.060, H22 2.060
C21: C8 2.894, H12 2.065, H16 2.064, C24 2.829
C23: H15 2.044, H17 2.042, C24 2.519
C24: H7 2.050, C21 2.829, C23 2.519
C25: C5 2.933, H6 2.069, C8 2.898, C18 2.777
C27: H2 2.062, C5 2.889, H9 2.059, H11 2.060

Double bond: C23=C24
Triple bond: N4#C18

SMILES: C=CCC[C@@H](C#N)C(C)(C)C

Atoms in the order of the SMILES: C23, C24, C21, C8, C25, C18, N4, C5, C19, C14, C27


{"atoms": ["C", "H", "H", "C", "C", "H", "O", "C", "C", "H", "C", "H", "O", "O", "H", "C", "N", "C", "H", "H", "N", "C", "H", "C", "N"],
 "positions": [[1.102, -2.961, -3.369], [2.036, 3.624, 2.098], [-4.937, 1.416, -0.841], [1.972, -4.696, -1.614], [0.444, 4.163, 0.898], [0.252, -1.86, 3.809], [3.945, -8.517, -0.929], [-1.597, 2.099, 0.947], [1.694, -4.337, 0.962], [-0.801, 0.587, -3.832], [-0.391, -0.374, 0.081], [1.077, 8.185, 1.817], [-2.599, 7.306, 2.131], [3.482, -7.255, -4.798], [1.174, 4.304, -1.029], [0.502, -2.154, 1.803], [3.23, -7.002, -2.516], [-0.086, -0.789, -2.506], [1.353, -3.324, -5.359], [-4.461, 4.394, -0.14], [-3.618, 2.801, -0.786], [-0.432, 6.754, 1.684], [2.388, -5.742, 2.264], [-2.508, 1.814, 3.587], [-3.222, 1.562, 5.636]]}

Bonds of each atom but hydrogen, with their lengths:
C1: C4 2.617, C18 2.622, H19 2.038
C4: C1 2.617, C9 2.616, N17 2.777
C5: H2 2.065, C8 2.903, H15 2.065, C22 2.846
O7: N17 2.308
C8: C5 2.903, C11 2.884, N21 2.753, C24 2.807
C9: C4 2.616, C16 2.626, H23 2.037
C11: C8 2.884, C16 2.633, C18 2.638
O13: C22 2.280
O14: N17 2.310
C16: H6 2.043, C9 2.626, C11 2.633
N17: C4 2.777, O7 2.308, O14 2.310
C18: C1 2.622, H10 2.040, C11 2.638
N21: H3 1.913, C8 2.753, H20 1.915
C22: C5 2.846, H12 2.084, O13 2.280
C24: C8 2.807, N25 2.184
N25: C24 2.184

Double bonds: O7=N17, O13=C22
Triple bond: C24#N25
Aromatic bonds: C1:C4, C1:C18, C4:C9, C9:C16, C11:C16, C11:C18

SMILES: N#C[C@@](N)(CC=O)c1ccc([N+](=O)[O-])cc1

Atoms in the order of the SMILES: N25, C24, C8, N21, C5, C22, O13, C11, C18, C1, C4, N17, O7, O14, C9, C16